# Bond dissociation enthalpies, calculated (isolated molecules, 298.15 K, ±3 kJ/mol)

## CC(C)(OC(=O)c1nnns1)C(Sc1ccccc1)C(N)=O

bond: radicals formed, bond dissociation enthalpy (kJ/mol)
C-H: CC(C)(OC(=O)c1nnns1)C(Sc1[c]cccc1)C(N)=O + [H] (hydrogen atom), 478
C-H: CC(C)(OC(=O)c1nnns1)C(Sc1cc[c]cc1)C(N)=O + [H] (hydrogen atom), 474
C-H: CC(C)(OC(=O)c1nnns1)C(Sc1c[c]ccc1)C(N)=O + [H] (hydrogen atom), 472
N-H: CC(C)(OC(=O)c1nnns1)C(Sc1ccccc1)C([NH])=O + [H] (hydrogen atom), 467
C-C: CC(C)(O[C]=O)C(Sc1ccccc1)C(N)=O + [c]1nnns1, 443
C-H: [CH2]C(C)(OC(=O)c1nnns1)C(Sc1ccccc1)C(N)=O + [H] (hydrogen atom), 433
C-O: CC(C)([O])C(Sc1ccccc1)C(N)=O + O=[C]c1nnns1, 427
C-N: CC(C)(OC(=O)c1nnns1)C([C]=O)Sc1ccccc1 + [NH2] (amino radical), 420
C-O: C[C](C)C(Sc1ccccc1)C(N)=O + [O]C(=O)c1nnns1, 388
C-H: CC(C)(OC(=O)c1nnns1)[C](Sc1ccccc1)C(N)=O + [H] (hydrogen atom), 380
C-S: CC(C)(OC(=O)c1nnns1)C([S])C(N)=O + [c]1ccccc1 (phenyl radical), 370
C-C: [CH3] (methyl radical) + C[C](OC(=O)c1nnns1)C(Sc1ccccc1)C(N)=O, 368
C-C: CC(C)([CH]Sc1ccccc1)OC(=O)c1nnns1 + N[C]=O, 331
C-C: C[C](C)OC(=O)c1nnns1 + NC(=O)[CH]Sc1ccccc1, 325
C-S: CC(C)([CH]C(N)=O)OC(=O)c1nnns1 + [S]c1ccccc1, 267

## CSC1CCC(=O)C(C=O)C1

C-H: CSC1[CH]CC(=O)C(C=O)C1 + [H] (hydrogen atom), 411
C-H: CSC1[CH]C(C=O)C(=O)CC1 + [H] (hydrogen atom), 409
C-H: [CH2]SC1CCC(=O)C(C=O)C1 + [H] (hydrogen atom), 393
C-H: CS[C]1CCC(=O)C(C=O)C1 + [H] (hydrogen atom), 388
C-H: CSC1C[CH]C(=O)C(C=O)C1 + [H] (hydrogen atom), 382
C-H: CSC1CCC(=O)C([C]=O)C1 + [H] (hydrogen atom), 380
C-H: CSC1CCC(=O)[C](C=O)C1 + [H] (hydrogen atom), 358
C-S: [CH3] (methyl radical) + O=CC1CC([S])CCC1=O, 311
C-C: CSC1C[CH]C(=O)CC1 + [CH]=O (formyl radical), 310
C-S: C[S] + O=CC1C[CH]CCC1=O, 305